Isomers, computed (gas phase, 298.15 K)

C3H4BrF2N (±0.7 kJ/mol)

| isomer | ΔH relative to the lowest isomer listed (kJ/mol) |
| --- | --- |
| FC(F)[C@@H]1N[C@H]1Br | 0 |
| FC(F)[C@@H]1N[C@@H]1Br | 3 |

C10H19NO3 (±1 kJ/mol)

| isomer | ΔH relative to the lowest isomer listed (kJ/mol) |
| --- | --- |
| CO/C(CC(C)(C)C)=N\COC(C)=O | 22 |
| CO/C(CC(C)(C)C)=N/COC(C)=O | 0 |

C5H11BrOS (±1.5 kJ/mol)

| isomer | ΔH relative to the lowest isomer listed (kJ/mol) |
| --- | --- |
| CCC[C@@H](Br)[S@](C)=O | 49 |
| COCC[C@@H](Br)SC | 43 |
| CO[C@@H](Br)CCSC | 27 |
| C[C@@H](Br)CC[S@@](C)=O | 36 |
| COC[C@@H](Br)CSC | 47 |
| CC[C@@H](Br)C[S@@](C)=O | 44 |
| OCCCC[C@@H](S)Br | 8 |
| CSC[C@@H](Br)CCO | 0 |

C5H7BrO (±0.7 kJ/mol)

| isomer | ΔH relative to the lowest isomer listed (kJ/mol) |
| --- | --- |
| C=C/C=C/[C@@H](O)Br | 0 |
| C=C/C=C\[C@@H](O)Br | 6 |

C11H8N6 (±1.1 kJ/mol)

| isomer | ΔH relative to the lowest isomer listed (kJ/mol) |
| --- | --- |
| C(=C/n1cnnn1)/c1cnc2cnccc2c1 | 10 |
| C(=C\n1cnnn1)/c1cnc2cnccc2c1 | 0 |

C10H7ClN2O4 (±3 kJ/mol)

| isomer | ΔH relative to the lowest isomer listed (kJ/mol) |
| --- | --- |
| O=C1NC(=O)[C@@H](c2ccc(Cl)cc2)[C@@H]1[N+](=O)[O-] | 7 |
| O=C1NC(=O)[C@@H](c2ccc([N+](=O)[O-])cc2)[C@@H]1Cl | 0 |

C7H9NOS (±0.8 kJ/mol)

| isomer | ΔH relative to the lowest isomer listed (kJ/mol) |
| --- | --- |
| C=CO[C@@H](C#N)/C=C\SC | 0 |
| C=CO[C@@H](C#N)/C=C/SC | 0 |

C17H29NO4 (±1.3 kJ/mol)

| isomer | ΔH relative to the lowest isomer listed (kJ/mol) |
| --- | --- |
| COC(=O)[C@@]1(/C=N/[C@H]2CCCO2)CCC[C@@](O)(C(C)C)[C@H]1C | 10 |
| COC(=O)[C@@]1(/C=N/[C@@H]2CCCO2)CCC[C@](O)(C(C)C)[C@@H]1C | 4 |
| COC(=O)[C@@]1(/C=N/[C@@H]2CCCO2)CCC[C@@](O)(C(C)C)[C@H]1C | 0 |
| COC(=O)[C@@]1(/C=N/[C@H]2CCCO2)CCC[C@](O)(C(C)C)[C@@H]1C | 5 |